**Electron affinities of radicals, calculated (isolated molecules, 298.15 K, machine-learned potential, ±3 kJ/mol)**

radical: anion; electron affinity (kJ/mol)
CC1[C](C(=O)Nc2csc(O)c2Br)COC1(O)N(C)C: CC1[C-](C(=O)Nc2csc(O)c2Br)COC1(O)N(C)C; 189
CC1C(C(=O)[N]c2csc(O)c2Br)COC1(O)N(C)C: CC1C(C(=O)[N-]c2csc(O)c2Br)COC1(O)N(C)C; 337
CC1C(C(=O)Nc2csc([O])c2Br)COC1(O)N(C)C: CC1C(C(=O)Nc2csc([O-])c2Br)COC1(O)N(C)C; 261